# Bond lengths and angles of CC(=O)[C@@H]1CC[C@](F)(S(N)(=O)=O)Cc2ccccc21, computed (isolated molecules, atoms numbered as in the SMILES, hydrogens last)

bond     length (Å)
C1-C2    1.506
C2=O3    1.212
C2-C4    1.530
C4-C5    1.532
C5-C6    1.528
C6-C7    1.512
C7-F8    1.383
C7-S9    1.820
S9-N10   1.635
S9=O11   1.427
S9=O12   1.428
C7-C13   1.529
C13-C14  1.507
C14:C15  1.393
C15:C16  1.390
C16:C17  1.388
C17:C18  1.390
C18:C19  1.394
C19-C4   1.511
C19:C14  1.401

angle      value (degrees)
C1-C2-O3   121.8
C1-C2-C4   117.2
O3-C2-C4   121.0
C2-C4-C5   113.0
C2-C4-C19  113.6
C5-C4-C19  114.2
C4-C5-C6   117.2
C5-C6-C7   115.0
C6-C7-F8   110.0
C6-C7-S9   110.2
C6-C7-C13  115.1
F8-C7-S9   105.0
F8-C7-C13  109.5
S9-C7-C13  106.6